**Computed bond dissociation enthalpy by substituent (gas phase, 298.15 K, from a machine-learned potential, ±1.8 kJ/mol)**

substituent,molecule,product,bond dissociation enthalpy (kJ/mol)
methylthio,CSCNC(=O)NCO,[CH2]SC + [NH]C(=O)NCO,358.4
methoxycarbonyl,COC(=O)CNC(=O)NCO,[CH2]C(=O)OC + [NH]C(=O)NCO,370.7
H,CNC(=O)NCO,[CH3] + [NH]C(=O)NCO,380.3
nitro,O=C(NCO)NC[N+](=O)[O-],[NH]C(=O)NCO + [CH2][N+](=O)[O-],392.3
hydroxymethyl,O=C(NCO)NCCO,[NH]C(=O)NCO + [CH2]CO,393.3
aminomethyl,NCCNC(=O)NCO,[CH2]CN + [NH]C(=O)NCO,395.7
hydroxy,O=C(NCO)NCO,[NH]C(=O)NCO + [CH2]O,398.3
methylsulfonyl,CS(=O)(=O)CNC(=O)NCO,[CH2]S(C)(=O)=O + [NH]C(=O)NCO,401.9